Calculated forces (eV/Å, ±0.009) and positions (Å), a distorted molecule. Atoms in the order of the SMILES, hydrogens last

# Nc1ccc([C@@H]2C=CCC[C@H]2[C@H]2CO2)cc1

Energy above the relaxed shape: 1.607 eV

{"atoms": ["N", "C", "C", "C", "C", "C", "C", "C", "C", "C", "C", "C", "C", "O", "C", "C", "H", "H", "H", "H", "H", "H", "H", "H", "H", "H", "H", "H", "H", "H", "H", "H", "H"],
 "forces": [[0.692, -0.402, -0.669], [-0.938, -1.342, 1.575], [1.6, 2.626, 3.348], [0.577, 3.732, -1.532], [1.106, 0.777, -2.412], [-2.173, -3.64, 0.015], [-1.57, 0.78, 1.686], [1.65, -0.503, -0.699], [0.217, 2.491, 0.55], [0.259, -4.231, 1.776], [0.27, 0.409, -0.62], [0.009, 1.515, 0.989], [-0.646, 0.834, -3.245], [0.824, -1.317, 0.935], [-2.657, -4.505, -1.288], [0.593, 0.607, -2.142], [-0.699, -0.866, 0.22], [-0.033, 1.148, 0.634], [-0.713, -1.639, -1.212], [-0.215, -1.35, 0.408], [0.736, 3.218, 0.013], [1.714, -0.367, -0.564], [-0.482, -0.057, -0.053], [0.041, -1.263, 0.176], [-0.459, 0.024, -0.87], [0.048, 1.749, -0.729], [-0.902, 1.163, 0.279], [-0.372, -0.814, -0.235], [0.097, 0.126, 0.209], [0.321, -0.41, 0.546], [0.143, -0.038, 0.556], [0.912, 1.407, 2.543], [0.049, 0.14, -0.187]],
 "positions": [[-1.082, -0.665, 4.652], [-0.955, -0.329, 3.301], [-0.46, 0.882, 2.931], [-0.187, 1.167, 1.659], [-0.58, 0.352, 0.648], [-0.297, 0.747, -0.819], [-1.548, 0.499, -1.69], [-1.572, -0.067, -2.885], [-0.277, -0.493, -3.582], [0.968, 0.201, -2.959], [0.88, -0.016, -1.401], [2.128, 0.4, -0.719], [2.653, -0.248, 0.544], [3.241, -0.381, -0.833], [-1.097, -0.835, 0.989], [-1.333, -1.245, 2.345], [-1.759, -1.363, 4.806], [-1.213, 0.07, 5.287], [-0.146, 1.673, 3.722], [0.187, 2.202, 1.394], [-0.126, 1.746, -0.842], [-2.562, 0.808, -1.241], [-2.48, -0.204, -3.433], [-0.129, -1.537, -3.616], [-0.271, -0.147, -4.595], [1.061, 1.223, -3.126], [1.877, -0.395, -3.305], [0.775, -1.056, -1.159], [2.329, 1.463, -0.865], [2.044, -1.081, 0.828], [3.267, 0.344, 1.182], [-1.466, -1.52, 0.056], [-1.751, -2.209, 2.614]]}

Bond to hydrogen, length, relaxed length, force on H away from its neighbour:
N1–H17 0.985 1.006 1.129
N1–H18 0.980 1.006 1.276
C3–H19 1.162 1.084 -2.134
C4–H20 1.132 1.082 -1.401
C6–H21 1.014 1.098 3.295
C7–H22 1.151 1.084 -1.828
C8–H23 1.069 1.083 0.444
C9–H24 1.055 1.094 1.250
C9–H25 1.070 1.092 0.828
C10–H26 1.040 1.094 1.841
C10–H27 1.141 1.091 -1.411
C11–H28 1.073 1.095 0.772
C12–H29 1.092 1.087 0.113
C13–H30 1.070 1.083 0.281
C13–H31 1.065 1.083 0.394
C15–H32 1.215 1.082 -3.023
C16–H33 1.085 1.083 -0.190